One bond to hydrogen stretched or pressed, calculated positions (Å) and forces (kcal/mol/Å, ±0.2). Atoms in the order of the SMILES, hydrogens last

molecule                 bond    relaxed length (Å)  length (Å)  force on H, away from its neighbour (kcal/mol/Å)  energy above the relaxed shape (kcal/mol)
CN(C)/C=C/C(=O)OC[SiH3]  C9–H20  1.091               1.309       -89.1                                             11.9

**CN(C)/C=C/C(=O)OC[SiH3]**

Positions:
C1 -2.712 2.152 -1.856
N2 -2.176 0.927 -1.303
C3 -2.350 -0.269 -2.094
C4 -1.125 0.999 -0.451
C5 -0.266 0.005 -0.133
C6 0.762 0.281 0.860
O7 0.946 1.323 1.447
O8 1.539 -0.815 1.066
C9 2.595 -0.632 2.023
Si10 3.425 -2.300 2.257
H11 -3.773 2.028 -2.066
H12 -2.593 2.955 -1.134
H13 -2.206 2.438 -2.784
H14 -2.348 -1.144 -1.446
H15 -3.307 -0.219 -2.607
H16 -1.554 -0.384 -2.837
H17 -0.990 1.959 0.034
H18 -0.295 -0.976 -0.576
H19 3.295 0.123 1.660
H20 2.102 -0.174 3.146
H21 3.959 -2.790 0.973
H22 2.456 -3.276 2.788
H23 4.534 -2.137 3.218

Forces:
C1 -0.3 -0.3 -0.7
N2 0.7 0.1 0.6
C3 0.2 0.1 -0.3
C4 -0.9 0.7 -0.5
C5 0.3 0.0 0.2
C6 -1.0 2.2 -0.4
O7 -0.6 -0.1 -0.7
O8 4.4 0.9 6.8
C9 -32.8 24.3 64.0
Si10 -1.9 0.6 3.3
H11 0.2 0.1 0.1
H12 0.1 0.2 0.2
H13 -0.1 0.0 0.2
H14 -0.1 -0.1 0.1
H15 -0.1 0.0 0.1
H16 -0.1 -0.2 0.1
H17 0.1 -0.3 -0.1
H18 0.1 -0.4 -0.1
H19 -2.9 2.6 4.1
H20 34.6 -30.8 -76.1
H21 0.0 0.4 -0.3
H22 0.2 -0.1 -0.2
H23 0.0 0.1 -0.3